Tautomeric equilibria, computed (isolated molecules, 298.15 K, ±0.02 eV)

tautomer A,tautomer B,ΔH (A to B) (eV),ΔG (A to B) (eV)
C#CCC(O)CC(=C)O,C#CCC(O)CC(C)=O,-0.521,-0.555
C#CCC(O)C=C(C)O,C#CCC(O)CC(C)=O,-0.428,-0.460
C#CCC=C(O)CC(O)C#N,C#CCCC(=O)CC(O)C#N,-0.413,-0.441
C#CCCC(O)=CC(O)C#N,C#CCCC(=O)CC(O)C#N,-0.517,-0.516
C=C(C)C(O)C=C(O)Cc1ccc(C#N)cc1,C=C(C)C(O)CC(=O)Cc1ccc(C#N)cc1,-0.413,-0.429
C=C(C)C(O)CC(O)=Cc1ccc(C#N)cc1,C=C(C)C(O)CC(=O)Cc1ccc(C#N)cc1,-0.213,-0.227
C=C(C)C(O)C=C(C)O,C=C(C)C(O)CC(C)=O,-0.408,-0.436
C=C(O)CC(O)C(=C)C,C=C(C)C(O)CC(C)=O,-0.504,-0.545
CC(C)=CC(=O)CC(O)CO,C=C(C)CC(=O)CC(O)CO,0.112,0.139
CC(C)=CC(O)=CC(O)CO,C=C(C)CC(=O)CC(O)CO,-0.291,-0.268
C=C(C)C=C(O)CC(O)CO,C=C(C)CC(=O)CC(O)CO,-0.317,-0.312
C=C(C)CC(O)=CC(O)CO,C=C(C)CC(=O)CC(O)CO,-0.394,-0.385
C=C(C)CC(O)=CC(O)c1ccc(C#N)cc1,C=C(C)CC(=O)CC(O)c1ccc(C#N)cc1,-0.487,-0.496
CC(C)=CC(O)=CC(O)c1ccc(C#N)cc1,C=C(C)CC(=O)CC(O)c1ccc(C#N)cc1,-0.398,-0.392
CC(C)=CC(=O)CC(O)c1ccc(C#N)cc1,C=C(C)CC(=O)CC(O)c1ccc(C#N)cc1,0.131,0.158
C=C(C)C=C(O)CC(O)c1ccc(C#N)cc1,C=C(C)CC(=O)CC(O)c1ccc(C#N)cc1,-0.392,-0.405
CC(C)=CC(O)=CCO,C=C(C)CC(=O)CCO,-0.342,-0.342
C=C(C)CC(O)=CCO,C=C(C)CC(=O)CCO,-0.461,-0.466
C=C(C)C=C(O)CCO,C=C(C)CC(=O)CCO,-0.362,-0.372
CC(C)=CC(=O)CCO,C=C(C)CC(=O)CCO,0.125,0.146
C=CC(O)C=C(O)CC1CO1,C=CC(O)CC(=O)CC1CO1,-0.435,-0.428
C=CC(O)CC(O)=CC1CO1,C=CC(O)CC(=O)CC1CO1,-0.289,-0.331